Acidities, computed (gas phase, 298.15 K, from a machine-learned potential, ±0.02 eV):

CSC1COC1=O

ion formed: atom; deprotonation enthalpy (eV)
CS[C-]1COC1=O: C; 15.428

N#CCC1COC1=O

N#CC[C-]1COC1=O: C; 15.458
N#C[CH-]C1COC1=O: C; 15.517

NC(=O)C1COC1=O

NC(=O)[C-]1COC1=O: C; 14.869
[NH-]C(=O)C1COC1=O: N; 15.152

O=C(O)C1COC1=O

O=C([O-])C1COC1=O: O; 14.347
O=C(O)[C-]1COC1=O: C; 14.557

O=C(O)CC1COC1=O

O=C([O-])CC1COC1=O: O; 14.432
O=C(O)C[C-]1COC1=O: C; 15.269
O=C(O)[CH-]C1COC1=O: C; 15.377

O=C1OCC1C1CCC1

O=C1OC[C-]1C1CCC1: C; 15.944

O=C1OCC1C1CO1

O=C1OC[C-]1C1CO1: C; 15.560